Geometry and vibrations, calculated (isolated molecules, Å, at the energy minimum):

CC(=O)N/C=C\C[SiH3], C5H11NOSi

Frequencies (harmonic, cm-1): 25, 43, 48, 121, 135, 172, 198, 276, 417, 451, 502, 526, 579, 613, 627, 636, 723, 790, 862, 945, 960, 966, 970, 971, 994, 1015, 1058, 1118, 1185, 1206, 1255, 1289, 1397, 1410, 1468, 1478, 1496, 1527, 1718, 1766, 2242, 2245, 2263, 3027, 3057, 3090, 3138, 3154, 3194, 3238, 3656
Zero-point energy: 4.106 eV
Entropy at 298.15 K (vibrations below 60 cm^-1 counted as 60): 426.9 J/(mol K)
Rotational constants (GHz): 3.327, 0.751, 0.661

19
CC(=O)N/C=C\C[SiH3] C5H11NOSi
C 2.417 -0.987 1.785
C 2.023 0.282 1.073
O 2.789 1.212 0.926
N 0.739 0.303 0.587
C 0.243 1.368 -0.165
C -1.008 1.434 -0.633
C -2.059 0.381 -0.444
Si -1.937 -0.930 -1.786
H 1.574 -1.646 1.983
H 2.901 -0.725 2.721
H 3.142 -1.515 1.169
H 0.171 -0.514 0.713
H 0.969 2.149 -0.327
H -1.264 2.301 -1.226
H -3.053 0.828 -0.479
H -1.976 -0.099 0.535
H -2.049 -0.298 -3.114
H -0.623 -1.599 -1.680
H -2.999 -1.946 -1.638

C[C@H](N=[N+]=[N-])c1ccco1, C6H7N3O

Frequencies (harmonic, cm-1): 31, 49, 117, 178, 220, 264, 332, 406, 484, 577, 609, 643, 664, 753, 764, 830, 861, 882, 899, 940, 1020, 1031, 1078, 1109, 1125, 1182, 1231, 1259, 1265, 1360, 1372, 1414, 1434, 1500, 1507, 1546, 1635, 2167, 3047, 3104, 3128, 3144, 3261, 3271, 3294
Zero-point energy: 3.533 eV
Entropy at 298.15 K (vibrations below 60 cm^-1 counted as 60): 395.2 J/(mol K)
Rotational constants (GHz): 2.282, 1.042, 0.939

17
C[C@H](N=[N+]=[N-])c1ccco1 C6H7N3O
C 0.956 0.474 -1.853
C 1.134 -0.285 -0.550
N 1.048 -1.760 -0.783
N -0.086 -2.136 -1.092
N -1.091 -2.581 -1.373
C 0.169 0.155 0.492
C -1.018 0.814 0.445
C -1.499 0.873 1.793
C -0.568 0.243 2.547
O 0.457 -0.203 1.774
H 1.668 0.108 -2.590
H -0.050 0.333 -2.249
H 1.119 1.539 -1.699
H 2.145 -0.153 -0.172
H -1.490 1.214 -0.435
H -2.409 1.323 2.145
H -0.484 0.041 3.599

COc1ccc([C@H]2C(=O)N[C@H]2[C@@H]2CO2)cc1, C12H13NO3

Frequencies (harmonic, cm-1): 28, 38, 47, 86, 95, 122, 150, 212, 233, 259, 272, 300, 364, 387, 423, 436, 482, 506, 529, 585, 596, 646, 674, 730, 752, 798, 816, 830, 838, 865, 880, 931, 960, 974, 979, 990, 1026, 1034, 1081, 1084, 1119, 1129, 1159, 1162, 1176, 1183, 1195, 1202, 1213, 1219, 1263, 1287, 1308, 1331, 1341, 1348, 1382, 1402, 1449, 1453, 1480, 1507, 1517, 1533, 1557, 1627, 1665, 1848, 3023, 3063, 3083, 3092, 3122, 3139, 3159, 3166, 3191, 3205, 3219, 3221, 3622
Zero-point energy: 6.348 eV
Entropy at 298.15 K (vibrations below 60 cm^-1 counted as 60): 503.0 J/(mol K)
Rotational constants (GHz): 0.964, 0.321, 0.289

29
COc1ccc([C@H]2C(=O)N[C@H]2[C@@H]2CO2)cc1 C12H13NO3
C 1.800 -3.670 1.995
O 2.342 -2.805 1.016
C 1.478 -1.962 0.394
C 2.039 -1.125 -0.574
C 1.240 -0.231 -1.261
C -0.132 -0.137 -1.000
C -0.957 0.882 -1.727
C -2.454 0.990 -1.367
O -3.394 0.241 -1.368
N -2.315 2.305 -1.023
C -0.878 2.373 -1.246
C -0.068 2.634 -0.010
C -0.548 2.279 1.319
O -0.595 3.640 0.860
C -0.679 -0.982 -0.044
C 0.114 -1.894 0.656
H 2.634 -4.245 2.381
H 1.062 -4.345 1.559
H 1.339 -3.106 2.808
H 3.099 -1.200 -0.772
H 1.686 0.407 -2.014
H -0.823 0.803 -2.806
H -2.961 2.978 -0.642
H -0.599 3.077 -2.031
H 1.003 2.695 -0.166
H -1.514 1.804 1.424
H 0.172 2.087 2.102
H -1.742 -0.951 0.154
H -0.348 -2.540 1.386

COc1ccc([C@H]2C(=O)N[C@@H]2[C@H]2CO2)cc1, C12H13NO3

Frequencies (harmonic, cm-1): 19, 40, 54, 66, 96, 116, 165, 177, 214, 260, 263, 325, 352, 381, 424, 442, 462, 513, 539, 546, 634, 646, 666, 721, 738, 805, 818, 826, 846, 876, 886, 931, 954, 976, 979, 1005, 1027, 1037, 1083, 1094, 1118, 1130, 1164, 1168, 1178, 1183, 1187, 1197, 1213, 1220, 1246, 1282, 1298, 1312, 1339, 1371, 1376, 1410, 1447, 1457, 1480, 1507, 1517, 1532, 1557, 1630, 1667, 1857, 3022, 3066, 3086, 3091, 3120, 3134, 3160, 3168, 3176, 3207, 3216, 3220, 3623
Zero-point energy: 6.344 eV
Entropy at 298.15 K (vibrations below 60 cm^-1 counted as 60): 507.9 J/(mol K)
Rotational constants (GHz): 1.325, 0.238, 0.224

29
COc1ccc([C@H]2C(=O)N[C@@H]2[C@H]2CO2)cc1 C12H13NO3
C -0.862 -4.989 -1.096
O -0.728 -4.255 0.105
C -0.616 -2.906 -0.007
C -0.494 -2.207 1.197
C -0.376 -0.831 1.189
C -0.373 -0.113 -0.013
C -0.231 1.375 -0.014
C -1.081 2.163 1.014
O -2.253 2.309 1.223
N 0.044 2.647 1.626
C 0.993 1.996 0.731
C 1.841 2.936 -0.072
C 1.397 4.287 -0.399
O 2.358 4.059 0.642
C -0.501 -0.821 -1.199
C -0.621 -2.212 -1.211
H 0.013 -4.860 -1.736
H -1.758 -4.690 -1.642
H -0.946 -6.029 -0.803
H -0.502 -2.764 2.122
H -0.296 -0.302 2.131
H -0.349 1.782 -1.018
H 0.178 3.325 2.358
H 1.615 1.253 1.232
H 2.560 2.458 -0.730
H 1.792 4.775 -1.279
H 0.428 4.625 -0.054
H -0.512 -0.287 -2.140
H -0.719 -2.726 -2.154